**Proton affinities of C#CCPCCl (calculated, gas phase, 298.15 K, machine-learned potential, ±1.8 kJ/mol)**

ion formed	atom	proton affinity (kJ/mol)
C#CC[PH2+]CCl	P	860